## Conformers, calculated (isolated molecules, atoms numbered as in the SMILES, hydrogens last, ±0.4 kJ/mol)

### CCC/C=C/c1cccc(C2CC2)c1

conformer	shape	ΔE (kJ/mol)
1	C1-C2-C3-C4 178°; C2-C3-C4-C5 118°; C4-C5-C6-C7 -166°; C9-C10-C11-C12 144°	0.00
2	C1-C2-C3-C4 -66°; C2-C3-C4-C5 117°; C4-C5-C6-C7 -167°; C9-C10-C11-C12 147°	0.03
3	C1-C2-C3-C4 177°; C2-C3-C4-C5 117°; C4-C5-C6-C7 166°; C9-C10-C11-C12 -37°	0.03
4	C1-C2-C3-C4 64°; C2-C3-C4-C5 114°; C4-C5-C6-C7 8°; C9-C10-C11-C12 -145°	2.09
5	C1-C2-C3-C4 -64°; C2-C3-C4-C5 -115°; C4-C5-C6-C7 -169°; C9-C10-C11-C12 147°	2.13

### C=CCC[C@H](C#N)c1ccc(C)cc1

conformer	shape	ΔE (kJ/mol)
1	C1-C2-C3-C4 114°; C2-C3-C4-C5 -62°; C3-C4-C5-C6 -59°; C4-C5-C8-C9 -86°	0.00
2	C1-C2-C3-C4 -125°; C2-C3-C4-C5 64°; C3-C4-C5-C6 -174°; C4-C5-C8-C9 -107°	0.84
3	C1-C2-C3-C4 -118°; C2-C3-C4-C5 -178°; C3-C4-C5-C6 64°; C4-C5-C8-C9 -74°	3.14
4	C1-C2-C3-C4 118°; C2-C3-C4-C5 178°; C3-C4-C5-C6 62°; C4-C5-C8-C9 -76°	3.34
5	C1-C2-C3-C4 0°; C2-C3-C4-C5 180°; C3-C4-C5-C6 63°; C4-C5-C8-C9 -75°	4.48

### NCc1cccc(NC(=O)N[C@H]2CCCN2)c1

conformer	shape	ΔE (kJ/mol)
1	H18-N1-C2-C3 -177°; N1-C2-C3-C4 -143°; C6-C7-N8-C9 9°; C7-N8-C9-O10 2°; N8-C9-N11-C12 32°; hydrogen bond N8-H···N16 1.98 Å	0.00
2	H18-N1-C2-C3 -176°; N1-C2-C3-C4 -146°; C6-C7-N8-C9 10°; C7-N8-C9-O10 -2°; N8-C9-N11-C12 169°	6.74
3	H18-N1-C2-C3 -65°; N1-C2-C3-C4 -37°; C6-C7-N8-C9 -175°; C7-N8-C9-O10 -2°; N8-C9-N11-C12 169°	8.20
4	H18-N1-C2-C3 60°; N1-C2-C3-C4 -1°; C6-C7-N8-C9 -167°; C7-N8-C9-O10 -5°; N8-C9-N11-C12 170°	9.70
5	H18-N1-C2-C3 56°; N1-C2-C3-C4 -92°; C6-C7-N8-C9 -53°; C7-N8-C9-O10 -173°; N8-C9-N11-C12 -179°	10.32